Bonds broken and formed (calculated, gas phase, 298.15 K, bond dissociation enthalpies in kJ/mol, ±2 kJ/mol):

C#CCC(O)CCO + Cl → C#CCC(O)CCl + CO
Broken: C-C in C#CCC(O)CCO 374, Cl-H in Cl 431
Formed: C-Cl in C#CCC(O)CCl 359, C-H in CO 402
ΔH = 805 - 761 = 44 kJ/mol

C#CCC(O)CN=[N+]=[N-] + CCl → C#CC + [N-]=[N+]=NCC(O)CCl
Broken: C-C in C#CCC(O)CN=[N+]=[N-] 529, C-Cl in CCl 350
Formed: C-C in C#CC 528, C-Cl in [N-]=[N+]=NCC(O)CCl 358
ΔH = 879 - 886 = -7 kJ/mol

C#CCC(O)CN[N+](=O)[O-] + O → C#CCC(O)CO + N[N+](=O)[O-]
Broken: C-N in C#CCC(O)CN[N+](=O)[O-] 390, O-H in O 496
Formed: C-O in C#CCC(O)CO 403, N-H in N[N+](=O)[O-] 444
ΔH = 886 - 847 = 39 kJ/mol

C#CCC(O)CON=O + OO → C#CCC(O)O + O=NOCO
Broken: C-C in C#CCC(O)CON=O 357, O-O in OO 210
Formed: C-O in C#CCC(O)O 418, C-O in O=NOCO 408
ΔH = 567 - 826 = -259 kJ/mol